Conformers, computed (isolated molecules, atoms numbered as in the SMILES, hydrogens last, machine-learned potential, ±0.1 kcal/mol)

CC(=O)/C=C/F:

conformer: shape; ΔE (kcal/mol)
1: C1-C2-C4-C5 -178°; 0.00
2: C1-C2-C4-C5 0°; 0.02

CC(=O)/C=C\F:

1: C1-C2-C4-C5 0°; 0.00
2: C1-C2-C4-C5 -178°; 2.55